Computed vibrations (isolated molecules, harmonic)

**CP(C)[C@H]1C=C[C@@H](C(F)(F)F)C=C1, C9H12F3P**

Frequencies (harmonic, cm-1): 42, 57, 63, 119, 155, 185, 195, 210, 231, 246, 274, 318, 322, 370, 454, 472, 514, 577, 580, 592, 622, 691, 730, 740, 751, 784, 831, 882, 890, 909, 922, 934, 966, 1001, 1002, 1006, 1028, 1113, 1154, 1168, 1190, 1203, 1230, 1303, 1317, 1331, 1342, 1364, 1365, 1411, 1446, 1464, 1467, 1478, 1483, 1681, 1730, 3002, 3016, 3030, 3035, 3117, 3122, 3122, 3136, 3166, 3166, 3188, 3189
Zero-point energy: 509.6 kJ/mol
Entropy at 298.15 K (vibrations below 60 cm^-1 counted as 60): 481.5 J/(mol K)
Rotational constants (GHz): 1.408, 0.415, 0.404

**CP(C)[C@H]1C=C[C@H](CO)C=C1, C9H15OP**

Frequencies (harmonic, cm-1): 30, 58, 97, 111, 164, 180, 203, 226, 249, 282, 290, 327, 356, 410, 453, 524, 585, 598, 689, 724, 732, 749, 781, 832, 871, 885, 906, 917, 932, 956, 969, 996, 997, 1020, 1051, 1117, 1125, 1169, 1185, 1207, 1224, 1274, 1312, 1326, 1342, 1358, 1382, 1413, 1426, 1447, 1463, 1468, 1479, 1482, 1519, 1674, 1722, 2981, 3005, 3014, 3028, 3030, 3091, 3117, 3119, 3122, 3127, 3143, 3153, 3170, 3177, 3800
Zero-point energy: 582.2 kJ/mol
Entropy at 298.15 K (vibrations below 60 cm^-1 counted as 60): 461.3 J/(mol K)
Rotational constants (GHz): 2.178, 0.534, 0.519

**CP(C)[C@H]1C=C[C@H](c2ccc(N)cc2)C=C1, C14H18NP**

Frequencies (harmonic, cm-1): 21, 26, 53, 63, 90, 145, 175, 188, 214, 230, 243, 252, 268, 308, 331, 376, 393, 416, 423, 454, 525, 543, 582, 597, 637, 651, 665, 691, 728, 736, 757, 777, 826, 829, 833, 845, 870, 885, 904, 913, 929, 949, 967, 972, 989, 993, 1001, 1019, 1034, 1093, 1109, 1142, 1171, 1184, 1196, 1218, 1222, 1263, 1303, 1311, 1325, 1330, 1347, 1349, 1359, 1400, 1438, 1463, 1468, 1471, 1480, 1482, 1555, 1634, 1656, 1671, 1674, 1719, 2988, 3010, 3026, 3029, 3115, 3117, 3121, 3127, 3153, 3154, 3163, 3165, 3174, 3176, 3180, 3182, 3564, 3665
Zero-point energy: 750.4 kJ/mol
Entropy at 298.15 K (vibrations below 60 cm^-1 counted as 60): 534.1 J/(mol K)
Rotational constants (GHz): 1.648, 0.192, 0.188

**CP(C)[C@H]1C=C[C@H](c2ccncc2)C=C1, C13H16NP**

Frequencies (harmonic, cm-1): 20, 23, 61, 70, 96, 160, 183, 202, 224, 245, 255, 291, 326, 342, 384, 411, 444, 556, 565, 583, 598, 677, 684, 700, 728, 745, 767, 781, 831, 832, 872, 886, 886, 905, 914, 929, 967, 979, 990, 994, 1002, 1004, 1009, 1021, 1090, 1103, 1110, 1170, 1187, 1219, 1221, 1239, 1252, 1297, 1312, 1326, 1331, 1350, 1372, 1401, 1438, 1447, 1463, 1468, 1480, 1482, 1529, 1611, 1644, 1673, 1720, 2992, 3014, 3027, 3030, 3115, 3119, 3122, 3128, 3155, 3156, 3168, 3170, 3176, 3178, 3186, 3192
Zero-point energy: 675.9 kJ/mol
Entropy at 298.15 K (vibrations below 60 cm^-1 counted as 60): 507.2 J/(mol K)
Rotational constants (GHz): 1.717, 0.243, 0.237

**CS(=O)(=O)[C@H]1C=C[C@@H](C(F)F)C=C1, C8H10F2O2S**

Frequencies (harmonic, cm-1): 51, 55, 75, 126, 161, 188, 200, 233, 266, 306, 339, 368, 406, 458, 480, 515, 567, 572, 584, 646, 730, 753, 791, 871, 890, 916, 946, 969, 983, 1006, 1011, 1020, 1049, 1104, 1128, 1158, 1173, 1185, 1224, 1241, 1302, 1340, 1352, 1356, 1370, 1400, 1404, 1427, 1449, 1455, 1459, 1687, 1734, 3011, 3024, 3068, 3095, 3163, 3173, 3183, 3186, 3199, 3202
Zero-point energy: 459.3 kJ/mol
Entropy at 298.15 K (vibrations below 60 cm^-1 counted as 60): 463.1 J/(mol K)
Rotational constants (GHz): 1.474, 0.437, 0.426

**CS(=O)(=O)[C@H]1C=C[C@@H](CO)C=C1, C8H12O3S**

Frequencies (harmonic, cm-1): 44, 89, 120, 137, 166, 209, 251, 263, 284, 305, 352, 375, 451, 493, 500, 516, 576, 581, 600, 733, 750, 781, 817, 865, 909, 936, 957, 970, 979, 997, 1004, 1025, 1056, 1124, 1135, 1174, 1186, 1212, 1227, 1236, 1264, 1346, 1352, 1365, 1372, 1390, 1420, 1430, 1449, 1460, 1466, 1520, 1682, 1728, 2994, 3004, 3051, 3062, 3078, 3163, 3164, 3166, 3180, 3184, 3199, 3728
Zero-point energy: 512.0 kJ/mol
Entropy at 298.15 K (vibrations below 60 cm^-1 counted as 60): 444.2 J/(mol K)
Rotational constants (GHz): 1.487, 0.635, 0.603